**Geometry (computed, gas phase, Å, at the energy minimum)**

46
C17H24N2O2S
H 2.849 -3.462 -1.391
C 0.567 -2.624 0.414
H 2.666 -1.713 -1.290
H -2.646 2.213 -4.019
C -3.610 3.025 -0.873
H -3.372 3.946 -2.766
C 1.419 -1.733 2.580
C 2.949 -2.606 -0.724
H 4.331 -0.476 0.173
C -0.576 1.333 -1.400
H -4.439 2.361 -1.134
H 1.285 -0.837 3.179
H 0.343 0.747 -1.341
C -2.462 2.012 -2.963
H -0.394 -2.932 2.354
C -2.124 2.047 2.659
C -2.892 2.466 0.322
N -0.651 0.169 2.124
H -1.870 3.818 -1.891
C 2.407 -1.560 1.448
H 0.093 -3.564 0.140
H -3.155 1.220 -2.676
H -0.334 2.151 -3.339
H -0.384 2.307 -0.950
H -4.064 3.969 -0.568
C 0.125 -2.124 1.835
O 3.765 -1.559 1.826
C -1.588 1.155 1.775
C -0.849 -1.001 1.661
H -1.739 -1.236 1.071
H -0.972 0.516 -3.341
H 5.593 -1.449 0.976
C 4.559 -1.438 0.644
H 0.287 -1.883 -0.341
C -2.782 3.273 -2.143
H 2.184 -0.618 0.919
S -3.164 3.155 1.875
C -1.036 1.481 -2.835
C 2.083 -2.718 0.517
H -1.945 2.102 3.719
C -2.033 1.405 0.432
O -1.581 0.663 -0.624
H 2.355 -3.635 1.051
H 1.755 -2.548 3.220
N 4.357 -2.470 -0.338
H 4.691 -3.350 0.033
SMILES: C(=N\c1csc2c1OCCCCC2)/[C@H]1C[C@H]2CNCO[C@@H]2C1

36
C12H22O2
C 1.160 -1.686 -0.719
H -1.767 3.995 -1.547
C 1.769 -1.945 1.657
H 2.609 -3.155 0.037
C 0.659 -0.903 1.530
C -1.835 1.447 -2.355
H -1.340 -2.704 -0.641
O -2.043 -2.137 1.225
H -2.148 0.407 -2.323
C 2.304 -2.127 0.220
H -0.457 -3.306 0.771
H 1.582 0.798 2.468
C -0.005 -1.274 0.197
H 3.184 -1.505 0.061
H 1.363 -2.884 2.034
C -0.995 3.408 -1.052
H 0.539 1.088 -1.097
C -1.418 1.945 -0.976
H 2.546 -1.629 2.352
H 0.603 2.501 0.918
H -2.398 -1.300 0.911
C -0.972 -2.440 0.356
H -2.273 1.860 -0.298
H 1.461 -0.843 -1.338
H -0.675 1.533 1.656
H -2.657 2.047 -2.746
C 1.221 0.514 1.478
H -1.000 1.530 -3.055
H -0.826 3.844 -0.070
C 0.179 1.499 0.973
H -0.072 -0.972 2.337
C -0.312 1.070 -0.399
H -0.076 3.514 -1.634
H 2.088 0.543 0.808
H 0.847 -2.479 -1.399
O -0.843 -0.250 -0.339
SMILES: CC(C)[C@H]1CC[C@@H]2CCC[C@]2(CO)O1

36
C12H22O2
H -3.466 -0.906 1.771
C -1.067 -0.253 -0.463
C -0.671 -1.591 -1.099
H -0.102 -1.852 1.653
C -0.380 -0.822 1.887
C -1.505 -0.346 0.994
H 0.560 1.106 2.070
C -3.462 -0.501 -0.405
C 0.807 0.121 1.662
C -2.331 0.270 -1.132
H -2.328 0.109 -2.208
H 2.934 0.566 -1.926
H 1.621 1.736 -2.122
H -2.400 1.341 -0.944
H 0.046 -2.134 -0.479
H -0.675 -0.804 2.938
H 1.772 2.323 0.287
C 2.208 1.381 -0.060
C 3.492 1.109 0.716
H -1.721 0.692 1.277
C -2.837 -1.076 0.899
C 2.515 1.502 -1.549
O 0.021 0.656 -0.601
H 1.574 -0.654 -0.193
H -2.683 -2.154 0.817
O -0.136 -1.377 -2.391
H 3.249 2.287 -1.725
C 1.167 0.295 0.187
H 3.343 1.142 1.793
H -3.856 -1.300 -1.031
H 0.335 -0.538 -2.345
H -1.550 -2.224 -1.214
H 3.895 0.127 0.458
H 4.247 1.852 0.462
H 1.683 -0.243 2.197
H -4.294 0.162 -0.179
SMILES: CC(C)[C@H]1CC[C@@H]2CCC[C@@]2(CO)O1